## Tautomeric equilibria (computed, isolated molecules, 298.15 K, ±0.02 eV)

tautomer A,tautomer B,ΔH (A to B) (eV),ΔG (A to B) (eV)
CSc1nc(C(=N)O)co1,CSc1nc(C(N)=O)co1,-0.527,-0.546
CC(=CO)CCN,CC(C=O)CCN,-0.177,-0.212
COC(O)=C1CC(C(F)(F)F)CO1,COC(=O)C1CC(C(F)(F)F)CO1,-1.107,-1.078
COC1C=C([NH+]([O-])O)OC1,COC1COC([N+](=O)[O-])C1,-1.570,-1.542
COC1COC(=[N+]([O-])O)C1,COC1COC([N+](=O)[O-])C1,-0.635,-0.624
C=C(O)c1ccccc1C=O,CC(=O)c1ccccc1C=O,-0.450,-0.487
C=C(O)OC=C(O)CC(O)CO,CC(=O)OCC(=O)CC(O)CO,-1.546,-1.533
CC(=O)OC=C(O)CC(O)CO,CC(=O)OCC(=O)CC(O)CO,-0.467,-0.429
C=C(O)OCC(O)=CC(O)CO,CC(=O)OCC(=O)CC(O)CO,-1.563,-1.575
C=C(O)OCC(=O)CC(O)CO,CC(=O)OCC(=O)CC(O)CO,-1.228,-1.201
C=CCOC(O)=CCOC,C=CCOC(=O)CCOC,-1.046,-1.050
CN=C(O)c1cccc(C(=O)O)c1,CNC(=O)c1cccc(C(=O)O)c1,-0.597,-0.625